**Calculated bonds broken and formed (gas phase, 298.15 K, bond dissociation enthalpies in kJ/mol, ±2 kJ/mol)**

CC(C)(C)c1nc(Cc2ccccc2)c[nH]1 + F -> FCc1ccccc1 + CC(C)(C)c1ncc[nH]1; broken C-C in CC(C)(C)c1nc(Cc2ccccc2)c[nH]1 409, F-H in F 570; formed C-F in FCc1ccccc1 414, C-H in CC(C)(C)c1ncc[nH]1 491; ΔH 979 - 905 = 74 kJ/mol

OCCNCCO + Cl -> OCCNCC(O)Cl + [H][H]; broken C-H in OCCNCCO 394, Cl-H in Cl 431; formed C-Cl in OCCNCC(O)Cl 351, H-H in [H][H] 435; ΔH 825 - 786 = 39 kJ/mol